Computed bonds broken and formed (gas phase, 298.15 K, bond dissociation enthalpies in kJ/mol, ±1.9 kJ/mol)

O=C=NCc1ccncc1 + ClCl (chlorine) → O=C=NCc1ccncc1Cl + Cl (hydrogen chloride): ΔH -124.4 kJ/mol
  broken: C-H in O=C=NCc1ccncc1 472.8, Cl-Cl in ClCl (chlorine) 242.0
  formed: C-Cl in O=C=NCc1ccncc1Cl 408.1, H-Cl in Cl (hydrogen chloride) 431.1

C#CCCN=C=S + F (hydrogen fluoride) → C#CF (fluoroacetylene) + CCN=C=S: ΔH 123.5 kJ/mol
  broken: C-C in C#CCCN=C=S 525.4, F-H in F (hydrogen fluoride) 570.3
  formed: C-F in C#CF (fluoroacetylene) 542.4, C-H in CCN=C=S 429.8

CC(=O)CCN=C=S + [H][H] (hydrogen) → CC=O (acetaldehyde) + CCN=C=S: ΔH -12.4 kJ/mol
  broken: C-C in CC(=O)CCN=C=S 354.9, H-H in [H][H] (hydrogen) 435.4
  formed: C-H in CC=O (acetaldehyde) 372.9, C-H in CCN=C=S 429.8

CCCN=C=S + OO (hydrogen peroxide) → CC(O)CN=C=S + O (water): ΔH -272.6 kJ/mol
  broken: C-H in CCCN=C=S 419.6, O-O in OO (hydrogen peroxide) 209.5
  formed: C-O in CC(O)CN=C=S 405.3, H-O in O (water) 496.4

CN=C=S + OO (hydrogen peroxide) → O (water) + OCN=C=S: ΔH -266.1 kJ/mol
  broken: H-C in CN=C=S 381.8, O-O in OO (hydrogen peroxide) 209.5
  formed: H-O in O (water) 496.4, C-O in OCN=C=S 361.0